Distorted molecules: calculated positions (Å), displacements from the relaxed shape (Å), forces (eV/Å, ±0.009) and work on the way back, half of force times distance (eV); atoms in the order of the SMILES, hydrogens last

C=CCC=C=CCC(=O)O

atom x y z dx dy dz Fx Fy Fz work
C1 3.595 -1.827 -1.307 0.065 -0.049 -0.064 -3.704 2.679 1.890 0.246
C2 2.433 -1.117 -1.040 0.009 -0.050 -0.009 1.855 -0.666 0.428 -0.023
C3 1.956 -0.526 0.290 -0.113 -0.092 0.007 3.902 3.507 -0.859 0.385
C4 0.749 -1.100 0.789 -0.053 -0.077 -0.062 -3.622 0.272 2.271 -0.015
C5 -0.372 -0.275 0.988 -0.080 0.064 -0.080 9.386 -7.373 -1.158 0.565
C6 -1.329 0.437 1.222 0.053 0.083 -0.057 -6.546 2.589 0.999 0.094
C7 -2.458 0.449 0.222 0.000 -0.067 -0.025 1.017 3.285 -1.427 0.092
C8 -2.930 1.967 -0.004 -0.064 0.012 -0.069 3.688 -4.750 3.404 0.264
O9 -2.632 2.777 0.814 -0.061 -0.094 0.030 -0.518 2.016 0.368 0.073
O10 -3.557 2.045 -1.081 0.094 -0.059 -0.059 -4.011 5.875 -2.852 0.278
H11 4.334 -1.881 -0.577 0.077 0.046 -0.120 1.103 -0.416 1.133 0.035
H12 3.719 -2.285 -2.215 -0.018 -0.061 -0.010 0.437 -0.804 -2.083 -0.031
H13 1.748 -0.929 -1.822 0.041 0.008 0.012 -0.723 -0.254 -0.934 0.021
H14 2.855 -0.535 0.970 -0.035 0.052 -0.016 -0.971 -0.742 -0.068 0.002
H15 1.828 0.636 0.285 -0.104 -0.005 0.125 0.042 -1.819 -0.822 0.049
H16 0.941 -2.168 1.176 0.132 -0.082 0.105 -1.446 1.621 -0.663 0.197
H17 -1.550 0.822 2.207 -0.017 -0.018 -0.028 0.241 0.478 -0.025 0.006
H18 -2.129 0.073 -0.751 0.024 -0.038 -0.035 -0.081 -0.120 0.255 0.003
H19 -3.357 -0.004 0.479 0.006 0.020 -0.062 -1.328 -1.343 0.901 0.045
H20 -3.928 3.121 -1.017 -0.040 0.082 0.041 1.281 -4.034 -0.759 0.207

Sum of the work: 2.494 eV. Energy above the relaxed shape: 2.577 eV

COP(=O)(CCC(=O)O)OC

atom x y z dx dy dz Fx Fy Fz work
C1 2.339 0.285 -0.494 0.020 0.021 -0.010 -1.210 -1.211 1.141 0.031
O2 0.926 0.656 -0.249 -0.029 0.005 -0.010 1.922 0.145 0.309 0.029
P3 -0.172 0.017 -1.144 0.027 -0.023 -0.001 -3.074 1.040 3.091 0.055
O4 0.166 -0.228 -2.491 -0.032 -0.010 0.035 1.217 -0.771 -3.559 0.078
C5 -0.888 -1.365 -0.252 -0.031 0.009 0.011 1.999 -0.652 -0.227 0.035
C6 -1.099 -1.135 1.227 0.003 -0.001 0.006 -0.955 0.454 -0.031 0.002
C7 0.165 -1.231 2.013 0.005 -0.003 -0.020 -1.103 0.792 1.397 0.018
O8 1.169 -1.780 1.714 -0.001 0.014 0.013 1.375 -0.792 -0.751 0.011
O9 0.018 -0.644 3.234 -0.006 -0.011 0.002 -1.790 0.257 -1.272 -0.003
O10 -1.369 1.064 -0.907 -0.015 -0.029 0.008 0.495 0.383 -0.725 0.012
C11 -1.255 2.361 -1.558 -0.031 -0.019 -0.024 0.588 -0.012 2.198 0.035
H12 2.515 0.195 -1.545 0.013 -0.020 0.009 0.124 0.283 -0.549 0.004
H13 2.489 -0.712 -0.021 -0.023 -0.012 -0.003 0.042 0.775 -0.259 0.005
H14 2.932 1.028 0.008 -0.009 0.002 0.035 0.167 0.242 -0.064 0.002
H15 -1.762 -1.677 -0.777 0.019 -0.031 -0.006 -0.716 -0.042 -0.256 0.005
H16 -0.133 -2.178 -0.408 0.018 0.015 -0.004 -0.604 0.403 0.257 0.003
H17 -1.777 -1.923 1.609 -0.003 -0.027 -0.012 0.273 0.472 0.048 0.007
H18 -1.564 -0.139 1.426 0.010 0.033 0.017 0.257 -0.878 -0.091 0.014
H19 0.816 -0.769 3.693 -0.039 0.007 -0.009 1.697 -0.297 0.948 0.038
H20 -1.052 2.306 -2.585 -0.016 0.042 0.014 0.147 -0.463 -1.422 0.021
H21 -0.448 2.946 -1.078 -0.035 0.009 -0.009 -0.337 -0.340 -0.157 -0.005
H22 -2.181 2.861 -1.368 -0.015 -0.034 0.007 -0.516 0.215 -0.025 0.000

Sum of the work: 0.398 eV. Energy above the relaxed shape: 0.392 eV

COP(=O)(CCO)OC

atom x y z dx dy dz Fx Fy Fz work
C1 2.428 0.805 -0.993 -0.018 -0.051 0.019 1.251 -0.198 0.229 0.004
O2 1.124 1.083 -0.286 -0.145 -0.030 -0.055 9.134 6.159 -0.562 0.739
P3 0.069 0.148 -0.346 -0.060 0.122 -0.127 -1.456 -9.864 11.354 1.279
O4 0.352 -1.298 -0.176 -0.217 0.068 -0.135 0.951 -0.066 0.236 0.121
C5 -0.899 0.515 1.165 0.041 -0.094 0.077 -3.659 3.031 -8.484 0.544
C6 -0.551 0.155 2.395 -0.064 0.096 -0.049 9.082 -9.320 -5.052 0.614
O7 -0.737 -1.592 2.613 -0.079 -0.255 0.083 1.810 3.154 -2.404 0.573
O8 -0.525 0.315 -1.598 0.072 0.027 0.005 -5.949 1.176 -9.653 0.222
C9 -1.395 -0.700 -2.087 0.035 0.051 0.052 7.525 -1.811 -5.899 0.068
H10 2.333 0.849 -2.098 0.128 -0.055 -0.025 -0.694 -0.274 0.705 0.046
H11 3.169 1.716 -0.815 0.013 0.080 -0.055 -1.638 -2.304 0.496 0.116
H12 2.767 -0.317 -0.696 -0.085 -0.196 0.069 -0.606 3.050 -0.416 0.287
H13 -1.921 0.293 0.911 0.033 0.033 0.029 -0.752 -1.054 -0.105 0.031
H14 -1.085 1.569 1.067 -0.142 -0.130 -0.012 0.465 1.351 0.595 0.124
H15 0.459 0.329 2.490 -0.094 -0.016 -0.139 2.208 0.159 1.331 0.198
H16 -1.080 0.350 3.051 0.017 -0.147 -0.180 -8.658 3.832 11.173 1.361
H17 -0.179 -1.828 1.794 -0.022 -0.104 -0.006 -1.192 0.167 1.489 0.000
H18 -1.018 -1.814 -2.402 -0.149 -0.136 -0.188 0.737 2.583 1.590 0.380
H19 -1.600 -0.457 -3.058 0.146 -0.043 0.062 -1.260 1.525 -2.152 0.191
H20 -2.129 -0.963 -1.598 0.174 -0.060 -0.093 -7.299 -1.296 5.528 0.853

Sum of the work: 7.754 eV. Energy above the relaxed shape: 7.397 eV

C[S@](=O)[C@H](Br)CCCO

atom x y z dx dy dz Fx Fy Fz work
C1 -0.910 2.732 0.126 0.015 -0.026 0.001 0.067 1.338 0.165 0.017
S2 -1.249 1.199 0.920 0.012 0.017 0.008 -0.815 -0.671 -0.518 0.013
O3 -0.116 0.926 1.827 -0.001 -0.019 -0.010 0.603 -0.076 0.427 0.002
C4 -0.990 0.120 -0.568 -0.033 -0.011 -0.015 0.979 1.388 -0.374 0.021
Br5 -2.514 0.380 -1.735 -0.003 0.019 -0.033 -0.066 -0.034 0.037 0.001
C6 -0.756 -1.299 -0.175 -0.017 0.029 -0.034 0.215 -1.154 0.407 0.025
C7 0.622 -1.857 -0.505 -0.025 -0.008 0.012 0.539 0.584 -1.923 0.021
C8 1.765 -1.292 0.316 -0.016 0.003 -0.017 -0.104 -0.081 1.011 0.008
O9 1.931 0.100 0.187 -0.003 -0.007 -0.014 -0.406 0.724 0.394 0.005
H10 -1.040 3.516 0.902 -0.009 0.001 0.004 0.258 -0.519 -0.388 0.002
H11 0.118 2.751 -0.266 0.019 0.014 -0.019 -0.403 -0.063 0.097 0.005
H12 -1.665 2.934 -0.637 -0.027 0.005 0.040 0.219 -0.204 -0.055 0.005
H13 -0.109 0.530 -1.107 0.001 -0.005 -0.008 -0.638 -0.191 0.311 0.001
H14 -1.503 -1.923 -0.649 -0.003 0.017 -0.029 -0.177 -0.150 0.032 0.001
H15 -0.845 -1.419 0.895 0.040 0.005 -0.043 -0.469 0.079 0.489 0.020
H16 0.816 -1.629 -1.606 -0.029 0.002 -0.037 -0.048 -0.434 1.220 0.022
H17 0.636 -2.943 -0.383 -0.010 -0.006 0.030 -0.168 0.068 -0.056 0.000
H18 2.710 -1.744 0.036 -0.009 0.011 0.015 0.055 -0.212 -0.213 0.003
H19 1.605 -1.542 1.387 -0.009 0.017 0.005 0.002 0.036 -0.469 0.001
H20 1.403 0.534 0.900 0.015 0.017 0.009 0.355 -0.435 -0.595 0.004

Sum of the work: 0.176 eV. Energy above the relaxed shape: 0.179 eV